**Computed acidities (isolated molecules, 298.15 K, from a machine-learned potential, ±2 kJ/mol)**

**NCCc1ccncc1**

| ion formed | atom | deprotonation enthalpy (kJ/mol) |
| --- | --- | --- |
| [NH-]CCc1ccncc1 | N | 1620.6 |

**CC1CCCNCC1**

| ion formed | atom | deprotonation enthalpy (kJ/mol) |
| --- | --- | --- |
| CC1CCC[N-]CC1 | N | 1629.8 |

**CC#CC(CCN)(OC)OC**

| ion formed | atom | deprotonation enthalpy (kJ/mol) |
| --- | --- | --- |
| CC#CC(CC[NH-])(OC)OC | N | 1651.4 |

**C=CCC(O)=CC(C)=O**

| ion formed | atom | deprotonation enthalpy (kJ/mol) |
| --- | --- | --- |
| C=CCC([O-])=CC(C)=O | O | 1431.0 |

**O=C(O)CC(=O)CO**

| ion formed | atom | deprotonation enthalpy (kJ/mol) |
| --- | --- | --- |
| O=C(O)[CH-]C(=O)CO | C | 1353.8 |
| O=C([O-])CC(=O)CO | O | 1359.8 |